# Bond strengths of c1csc(N2CC2)c1 (calculated, gas phase, 298.15 K, from a machine-learned potential, ±1.9 kJ/mol)

bond	radicals formed	bond dissociation enthalpy (kJ/mol)
C-N	[c]1cccs1 + C1C[N]1	396
C-H	[CH]1CN1c1cccs1 + hydrogen atom, [H]	430
C-H	[c]1csc(N2CC2)c1 + hydrogen atom, [H]	479
C-H	[c]1ccsc1N1CC1 + hydrogen atom, [H]	482
C-H	[c]1ccc(N2CC2)s1 + hydrogen atom, [H]	491